**Computed electron affinities of radicals (gas phase, 298.15 K, machine-learned potential, ±2 kJ/mol)**

radical: anion, electron affinity (kJ/mol)
[O]N=CCCF: [O-]N=CCCF, 170
[N-]=[N+]=N[CH]C(=O)Cc1ccccc1: [N-]=[N+]=N[CH-]C(=O)Cc1ccccc1, 195
NC(=O)[CH]C#CCCO: NC(=O)[CH-]C#CCCO, 195
C#CC(C=C)OC=CC[O]: C#CC(C=C)OC=CC[O-], 198
NC[CH]C(=O)Nc1cccc(Cl)c1: NC[CH-]C(=O)Nc1cccc(Cl)c1, 203
C[SiH2][CH]C#N: C[SiH2][CH-]C#N, 209
[CH2]C(=O)Nc1ccc2ccc(OC(C)=O)nc2c1: [CH2-]C(=O)Nc1ccc2ccc(OC(C)=O)nc2c1, 216
[CH2]S(=O)c1cnc[nH]1: [CH2-]S(=O)c1cnc[nH]1, 226
[N-]=[N+]=NCC(=O)[CH]c1ccccc1: [N-]=[N+]=NCC(=O)[CH-]c1ccccc1, 233
[CH2]C(=O)Oc1ccc2ccc(NC(C)=O)cc2n1: [CH2-]C(=O)Oc1ccc2ccc(NC(C)=O)cc2n1, 239
O=[N+]([O-])CNS(=O)(=O)[CH]S: O=[N+]([O-])CNS(=O)(=O)[CH-]S, 241
[CH2]C(=O)c1ccc(S(C)(=O)=O)c([N+](=O)[O-])c1: [CH2-]C(=O)c1ccc(S(C)(=O)=O)c([N+](=O)[O-])c1, 278
[CH2]S(=O)(=O)c1ccc(C(C)=O)cc1[N+](=O)[O-]: [CH2-]S(=O)(=O)c1ccc(C(C)=O)cc1[N+](=O)[O-], 284
NCCC(=O)[N]c1cccc(Cl)c1: NCCC(=O)[N-]c1cccc(Cl)c1, 293
CC(=O)[N]c1ccc2ccc(OC(C)=O)nc2c1: CC(=O)[N-]c1ccc2ccc(OC(C)=O)nc2c1, 293
O=[N+]([O-])CNS(=O)(=O)C[S]: O=[N+]([O-])CNS(=O)(=O)C[S-], 306
CS(=O)C1=CN=C[N]1: CS(=O)c1cnc[n-]1, 318
[C]#CC(C=C)OC=CCO: [C-]#CC(C=C)OC=CCO, 344
[NH]C(=O)CC#CCCO: [NH-]C(=O)CC#CCCO, 345
O=[N+]([O-])C[N]S(=O)(=O)CS: O=[N+]([O-])C[N-]S(=O)(=O)CS, 401